## Geometry, computed (isolated molecules, Å, at the energy minimum)

### C1CC[C@H]2CCCC[C@H]3NCN[C@@H]3[C@H]2SC1, C13H24N2S

Rotational constants (GHz): 0.695, 0.398, 0.306

40
C13H24N2S
C 3.38 -0.52 -1.04
C 2.91 0.93 -1.22
C 2.01 1.41 -0.09
C 0.54 0.96 -0.08
C -0.27 1.72 -1.13
C -1.80 1.67 -1.01
C -2.37 1.86 0.41
C -2.76 0.59 1.16
C -1.64 -0.39 1.49
N -2.11 -1.47 2.37
C -1.18 -2.54 2.08
N -1.05 -2.51 0.62
C -1.02 -1.08 0.25
C 0.39 -0.57 -0.11
S 0.75 -1.32 -1.74
C 2.54 -1.56 -1.77
H 4.40 -0.63 -1.40
H 3.41 -0.75 0.02
H 2.43 1.06 -2.19
H 3.79 1.58 -1.23
H 2.47 1.11 0.85
H 2.00 2.51 -0.09
H 0.17 1.28 0.90
H 0.02 1.39 -2.13
H 0.02 2.77 -1.04
H -2.20 0.75 -1.44
H -2.19 2.47 -1.64
H -1.67 2.45 1.01
H -3.27 2.47 0.34
H -3.24 0.87 2.10
H -3.51 0.05 0.58
H -0.85 0.13 2.05
H -3.02 -1.76 2.04
H -0.24 -2.34 2.60
H -1.57 -3.50 2.41
H -0.24 -3.00 0.25
H -1.67 -0.94 -0.61
H 1.09 -1.00 0.62
H 2.77 -2.56 -1.38
H 2.78 -1.57 -2.83

### C1CC[C@H]2CCCC[C@H]3NCN[C@@H]3[C@@H]2SC1, C13H24N2S

Rotational constants (GHz): 0.692, 0.411, 0.295

40
C13H24N2S
C -3.33 0.08 1.55
C -3.34 -0.72 0.24
C -2.48 -0.10 -0.87
C -0.95 -0.19 -0.79
C -0.38 0.58 -2.00
C 0.75 -0.10 -2.79
C 2.14 -0.23 -2.16
C 2.22 -1.18 -0.96
C 2.08 -0.53 0.41
N 3.34 0.08 0.85
C 2.96 1.06 1.88
N 1.51 1.28 1.80
C 1.09 0.63 0.56
C -0.40 0.30 0.57
S -0.71 -0.93 1.88
C -2.29 -0.37 2.57
H -3.18 1.13 1.32
H -4.30 0.01 2.04
H -3.05 -1.75 0.43
H -4.36 -0.74 -0.13
H -2.75 0.96 -0.95
H -2.77 -0.56 -1.81
H -0.67 -1.25 -0.89
H -1.20 0.71 -2.71
H -0.09 1.59 -1.71
H 0.86 0.46 -3.73
H 0.41 -1.10 -3.07
H 2.52 0.76 -1.89
H 2.80 -0.60 -2.94
H 1.46 -1.96 -1.07
H 3.18 -1.70 -0.96
H 1.82 -1.30 1.14
H 3.73 0.58 0.06
H 3.21 0.68 2.87
H 3.52 1.98 1.72
H 1.06 0.77 2.55
H 1.27 1.33 -0.26
H -0.92 1.21 0.85
H -2.64 -1.25 3.12
H -2.10 0.42 3.30

### C1CC[C@H]2CCCC[C@H]3SCN[C@]23CC1, C13H23NS

Rotational constants (GHz): 0.702, 0.549, 0.398

38
C13H23NS
C 1.09 1.24 -2.23
C 2.10 0.14 -1.92
C 2.29 -0.25 -0.45
C 1.09 -0.25 0.53
C 1.06 1.04 1.36
C 0.16 1.05 2.60
C -1.33 1.23 2.30
C -2.08 -0.00 1.77
C -1.23 -1.08 1.09
S -2.33 -2.36 0.40
C -1.30 -2.52 -1.12
N -0.04 -1.87 -0.87
C -0.27 -0.66 -0.06
C -0.96 0.41 -0.92
C -0.35 0.73 -2.27
H 1.33 1.66 -3.21
H 1.18 2.07 -1.52
H 1.81 -0.74 -2.49
H 3.08 0.44 -2.30
H 2.73 -1.24 -0.45
H 3.05 0.41 -0.01
H 1.33 -1.04 1.26
H 2.09 1.21 1.70
H 0.81 1.90 0.73
H 0.48 1.87 3.23
H 0.33 0.13 3.18
H -1.83 1.56 3.22
H -1.43 2.06 1.60
H -2.59 -0.49 2.60
H -2.86 0.31 1.08
H -0.62 -1.57 1.85
H -1.15 -3.57 -1.36
H -1.82 -2.03 -1.95
H 0.54 -2.50 -0.32
H -1.02 1.33 -0.33
H -2.00 0.09 -1.07
H -0.38 -0.16 -2.91
H -0.98 1.48 -2.75